Conformers (calculated, gas phase, atoms numbered as in the SMILES, hydrogens last, from a machine-learned potential, ±0.1 kcal/mol):

CP(C)[C@@]1(NN)CCCOC1

| conformer | shape | relative energy (kcal/mol) |
| --- | --- | --- |
| 1 | C1-P2-C4-N5 177°; P2-C4-N5-N6 75°; C4-N5-N6-H19 -77°; P2 on C4 equatorial; N5 on C4 axial | 0.00 |
| 2 | C1-P2-C4-N5 43°; P2-C4-N5-N6 -104°; C4-N5-N6-H19 -41°; P2 on C4 equatorial; N5 on C4 axial; hydrogen bond N6-H···O10 2.28 Å | 1.00 |
| 3 | C1-P2-C4-N5 -179°; P2-C4-N5-N6 56°; C4-N5-N6-H19 -30°; P2 on C4 equatorial; N5 on C4 axial | 1.81 |
| 4 | C1-P2-C4-N5 -78°; P2-C4-N5-N6 -174°; C4-N5-N6-H19 -90°; P2 on C4 equatorial; N5 on C4 axial; hydrogen bond N6-H···O10 2.20 Å | 2.97 |
| 5 | C1-P2-C4-N5 58°; P2-C4-N5-N6 -178°; C4-N5-N6-H19 -147°; P2 on C4 axial; N5 on C4 equatorial | 3.16 |

CP(C)[C@@]1(NO)C[C@@H](CO)CCN1

| conformer | shape | relative energy (kcal/mol) |
| --- | --- | --- |
| 1 | C1-P2-C4-N5 86°; P2-C4-N5-O6 -62°; C4-N5-O6-H21 -129°; C7-C8-C9-O10 -176°; C8-C9-O10-H27 -68°; P2 on C4 equatorial; N5 on C4 axial; C9 on C8 equatorial | 0.00 |
| 2 | C1-P2-C4-N5 75°; P2-C4-N5-O6 76°; C4-N5-O6-H21 -107°; C7-C8-C9-O10 -177°; C8-C9-O10-H27 178°; P2 on C4 equatorial; N5 on C4 axial; C9 on C8 equatorial | 1.06 |
| 3 | C1-P2-C4-N5 176°; P2-C4-N5-O6 76°; C4-N5-O6-H21 -109°; C7-C8-C9-O10 -66°; C8-C9-O10-H27 60°; P2 on C4 equatorial; N5 on C4 axial; C9 on C8 equatorial | 1.55 |
| 4 | C1-P2-C4-N5 179°; P2-C4-N5-O6 -58°; C4-N5-O6-H21 50°; C7-C8-C9-O10 -174°; C8-C9-O10-H27 -66°; P2 on C4 equatorial; N5 on C4 axial; C9 on C8 equatorial | 1.64 |
| 5 | C1-P2-C4-N5 -74°; P2-C4-N5-O6 -176°; C4-N5-O6-H21 -129°; C7-C8-C9-O10 -177°; C8-C9-O10-H27 62°; P2 on C4 equatorial; N5 on C4 axial; C9 on C8 equatorial | 2.21 |

CP(C)[C@@]1(NO)C[C@@H]2CC[C@@H](NC(=O)c3ccc(C#N)cc3)[C@H]21

| conformer | shape | relative energy (kcal/mol) |
| --- | --- | --- |
| 1 | C1-P2-C4-N5 -55°; P2-C4-N5-O6 -176°; C4-N5-O6-H31 -125°; C10-C11-N12-C13 -132°; C11-N12-C13-O14 9° | 0.00 |
| 2 | C1-P2-C4-N5 -58°; P2-C4-N5-O6 -177°; C4-N5-O6-H31 -125°; C10-C11-N12-C13 -146°; C11-N12-C13-O14 6° | 0.05 |
| 3 | C1-P2-C4-N5 -56°; P2-C4-N5-O6 -71°; C4-N5-O6-H31 -122°; C10-C11-N12-C13 -82°; C11-N12-C13-O14 0° | 1.15 |
| 4 | C1-P2-C4-N5 41°; P2-C4-N5-O6 81°; C4-N5-O6-H31 -133°; C10-C11-N12-C13 -80°; C11-N12-C13-O14 0° | 1.17 |
| 5 | C1-P2-C4-N5 -66°; P2-C4-N5-O6 -77°; C4-N5-O6-H31 -28°; C10-C11-N12-C13 -170°; C11-N12-C13-O14 4°; hydrogen bond O6-H···O14 2.21 Å | 2.77 |

CP(C)[C@@]1(NO)C[C@@H]2CC[C@H](NC(=O)c3ccc(C#N)cc3)[C@H]21

| conformer | shape | relative energy (kcal/mol) |
| --- | --- | --- |
| 1 | C1-P2-C4-N5 -55°; P2-C4-N5-O6 -92°; C4-N5-O6-H31 125°; C10-C11-N12-C13 68°; C11-N12-C13-O14 -6° | 0.00 |
| 2 | C1-P2-C4-N5 53°; P2-C4-N5-O6 174°; C4-N5-O6-H31 131°; C10-C11-N12-C13 77°; C11-N12-C13-O14 -5° | 0.59 |
| 3 | C1-P2-C4-N5 -52°; P2-C4-N5-O6 -175°; C4-N5-O6-H31 -124°; C10-C11-N12-C13 -57°; C11-N12-C13-O14 -1° | 2.28 |
| 4 | C1-P2-C4-N5 -51°; P2-C4-N5-O6 72°; C4-N5-O6-H31 122°; C10-C11-N12-C13 78°; C11-N12-C13-O14 0° | 2.35 |
| 5 | C1-P2-C4-N5 76°; P2-C4-N5-O6 -91°; C4-N5-O6-H31 128°; C10-C11-N12-C13 73°; C11-N12-C13-O14 -7° | 3.36 |